# Calculated bond lengths and angles (isolated molecules, atoms numbered as in the SMILES, hydrogens last)

## C#CC[C@@H]1CC[C@@H](C(N)=O)C1

bond: length (Å)
C1#C2: 1.206
C2-C3: 1.463
C3-C4: 1.529
C4-C5: 1.525
C5-C6: 1.528
C6-C7: 1.558
C7-C8: 1.514
C8-N9: 1.360
C8=O10: 1.217
C7-C11: 1.541
C11-C4: 1.528

angle: value (degrees)
C1-C2-C3: 179.1
C2-C3-C4: 113.4
C3-C4-C5: 115.2
C3-C4-C11: 114.3
C5-C4-C11: 102.6
C4-C5-C6: 103.1
C5-C6-C7: 105.0
C6-C7-C8: 109.2
C6-C7-C11: 105.4
C8-C7-C11: 111.7
C7-C8-N9: 115.4
C7-C8-O10: 122.5
N9-C8-O10: 122.0
C7-C11-C4: 105.3

## CSc1cccc(/C=C/CS(C)(=O)=O)c1

bond: length (Å)
C1-S2: 1.795
S2-C3: 1.757
C3:C4: 1.403
C4:C5: 1.383
C5:C6: 1.393
C6:C7: 1.393
C7-C8: 1.467
C8=C9: 1.338
C9-C10: 1.490
C10-S11: 1.787
S11-C12: 1.766
S11=O13: 1.435
S11=O14: 1.433
C7:C15: 1.402
C15:C3: 1.389

angle: value (degrees)
C1-S2-C3: 102.7
S2-C3-C4: 116.2
S2-C3-C15: 124.2
C4-C3-C15: 119.6
C3-C4-C5: 120.0
C4-C5-C6: 120.4
C5-C6-C7: 120.3
C6-C7-C8: 118.7
C6-C7-C15: 119.1
C8-C7-C15: 122.2
C7-C8-C9: 126.7
C8-C9-C10: 122.9
C9-C10-S11: 112.1
C10-S11-C12: 103.9

## COC[C@@H](CC=O)[S@@](C)=O

bond: length (Å)
C1-O2: 1.411
O2-C3: 1.409
C3-C4: 1.514
C4-C5: 1.517
C5-C6: 1.502
C6=O7: 1.207
C4-S8: 1.839
S8-C9: 1.792
S8=O10: 1.487

angle: value (degrees)
C1-O2-C3: 111.3
O2-C3-C4: 109.8
C3-C4-C5: 111.3
C3-C4-S8: 110.4
C5-C4-S8: 107.2
C4-C5-C6: 113.4
C5-C6-O7: 124.7
C4-S8-C9: 97.3
C4-S8-O10: 106.4
C9-S8-O10: 106.0